A distorted molecule: calculated positions (Å) and forces (kcal/mol/Å, ±0.2); atoms in the order of the SMILES, hydrogens last

# NC(N)(O)CF

Energy above the relaxed shape: 18.5 kcal/mol

13
positions, forces
N -1.383 0.028 0.437 -0.5 1.2 -13.7
C -0.079 -0.122 -0.164 36.7 14.2 34.3
N 0.430 -1.408 0.241 -3.6 -4.0 0.7
O -0.054 0.124 -1.511 -138.8 -62.2 -60.5
C 0.936 0.925 0.268 6.2 2.0 23.9
F 0.414 2.189 0.071 -0.8 0.0 0.2
H -1.689 0.986 0.326 0.0 0.3 0.2
H -1.332 -0.177 1.425 0.8 -1.3 -0.7
H -0.270 -2.113 0.049 0.1 -1.1 0.2
H 1.252 -1.635 -0.303 -0.4 0.4 -0.2
H -1.060 -0.364 -1.795 99.1 48.6 13.6
H 1.848 0.840 -0.322 -0.7 -0.9 0.2
H 1.155 0.806 1.327 2.0 2.7 1.7